## Isomers (computed, gas phase, 298.15 K, ±0.3 kcal/mol)

### C14H26N2O2S

isomer: relative enthalpy (kcal/mol)
CC(=O)N[C@@]1(CCO)CNC[C@@H]2SC[C@H](C(C)C)[C@H]21: 0.0
CC(=O)N[C@@]1(CCO)CNC[C@@H]2SC[C@H](C(C)C)[C@@H]21: 1.6
CC(=O)N[C@@]1(CCO)CNC[C@H]2SC[C@@H](C(C)C)[C@H]21: 3.3
CC(=O)N[C@@]1(CCO)CNC[C@@H]2SC[C@@H](C(C)C)[C@@H]21: 3.7

### C8H13FO2

CC(C)(C)[C@@H]1COC(=O)[C@H]1F: 0.0
O=C[C@@]1(CO)CCC[C@@H](F)C1: 6.4
CC(C)(C)CC(=O)C(=O)CF: 13.7
COC[C@@H]1CC[C@@H](CF)C1=O: 17.9
C=CCCC(=O)C[C@@H](O)CF: 22.4

### C12H14O3

COc1ccc([C@@H]2C(=O)OC[C@H]2C)cc1: 0.0
COc1ccc([C@@H]2C(=O)OC[C@@H]2C)cc1: 1.0

### C16H28N2O3

COC[C@@](C)(c1cc(C(C)(C)C)cnn1)[C@@H](CCO)OC: 0.0
COC[C@@](C)(c1cc(C(C)(C)C)cnn1)[C@H](CCO)OC: 0.7